Calculated bond dissociation enthalpies (gas phase, 298.15 K, ±2 kJ/mol)

O=C1CCC([N+](=O)[O-])CC1[N+](=O)[O-]

bond	radicals formed	bond dissociation enthalpy (kJ/mol)
C-N	O=C1[CH]CC([N+](=O)[O-])CC1 + O=[N+][O-]	205.5
C-N	O=C1CC[CH]CC1[N+](=O)[O-] + O=[N+][O-]	252.0
C-H	O=C1[CH]CC([N+](=O)[O-])CC1[N+](=O)[O-] + hydrogen atom, [H]	387.9
C-H	O=C1CCC([N+](=O)[O-])C[C]1[N+](=O)[O-] + hydrogen atom, [H]	395.7
C-H	O=C1CC[C]([N+](=O)[O-])CC1[N+](=O)[O-] + hydrogen atom, [H]	404.0
C-H	O=C1C[CH]C([N+](=O)[O-])CC1[N+](=O)[O-] + hydrogen atom, [H]	416.5
C-H	O=C1CCC([N+](=O)[O-])[CH]C1[N+](=O)[O-] + hydrogen atom, [H]	419.4

CC(=O)OC1COC(S)C1

bond	radicals formed	bond dissociation enthalpy (kJ/mol)
C-S	CC(=O)OC1C[CH]OC1 + sulfanyl radical, [SH]	298.8
S-H	CC(=O)OC1COC([S])C1 + hydrogen atom, [H]	368.2
C-O	CC([O])=O + SC1C[CH]CO1	368.9
C-H	CC(=O)OC1CO[C](S)C1 + hydrogen atom, [H]	388.0
C-H	CC(=O)OC1[CH]OC(S)C1 + hydrogen atom, [H]	395.2
C-C	methyl radical, [CH3] + O=[C]OC1COC(S)C1	396.0
C-H	[CH2]C(=O)OC1COC(S)C1 + hydrogen atom, [H]	412.3
C-H	CC(=O)OC1[CH]C(S)OC1 + hydrogen atom, [H]	414.4
C-H	CC(=O)O[C]1COC(S)C1 + hydrogen atom, [H]	415.1
C-O	acetyl radical, C[C]=O + [O]C1COC(S)C1	420.5